Reaction enthalpies from bond strengths (calculated, gas phase, 298.15 K, bond dissociation enthalpies in kJ/mol, ±2 kJ/mol):

COC(O)(CN)CC(N)=O + hydrogen peroxide (OO) -> hydroxylamine (NO) + COC(O)(CO)CC(N)=O
Broken: N-C in COC(O)(CN)CC(N)=O 371.7, O-O in hydrogen peroxide (OO) 209.5
Formed: N-O in hydroxylamine (NO) 265.9, C-O in COC(O)(CO)CC(N)=O 405.3
ΔH = 581.2 - 671.2 = -90.0 kJ/mol